Conformers of C[C@@H](F)CCF, calculated (gas phase, atoms numbered as in the SMILES, hydrogens last, machine-learned potential, ±0.1 kcal/mol)

conformer: shape | ΔE (kcal/mol)
- 1: C1-C2-C4-C5 177°; C2-C4-C5-F6 -65° | 0.00
- 2: C1-C2-C4-C5 -179°; C2-C4-C5-F6 -177° | 0.89
- 3: C1-C2-C4-C5 62°; C2-C4-C5-F6 58° | 1.12
- 4: C1-C2-C4-C5 66°; C2-C4-C5-F6 174° | 2.19
- 5: C1-C2-C4-C5 173°; C2-C4-C5-F6 72° | 2.91